## Tautomers, calculated (gas phase, 298.15 K, from a machine-learned potential, ±0.013 eV)

{"tautomer_a": "CC(F)C=CO", "tautomer_b": "CC(F)CC=O", "delta_h_a_to_b_ev": -0.331, "delta_g_a_to_b_ev": -0.345}
{"tautomer_a": "CC(N)C=CO", "tautomer_b": "CC(N)CC=O", "delta_h_a_to_b_ev": -0.242, "delta_g_a_to_b_ev": -0.267}
{"tautomer_a": "CC(O)C=CO", "tautomer_b": "CC(O)CC=O", "delta_h_a_to_b_ev": -0.361, "delta_g_a_to_b_ev": -0.372}
{"tautomer_a": "CC(S)C=CO", "tautomer_b": "CC(S)CC=O", "delta_h_a_to_b_ev": -0.385, "delta_g_a_to_b_ev": -0.370}